A relaxed molecule, computed positions (nm). Atoms in the order of the SMILES, hydrogens last

N#CCC1=C[C@H](CN)C1

Positions:
N1 -0.1954 -0.0197 0.3445
C2 -0.2157 -0.0452 0.2336
C3 -0.2386 -0.0756 0.0920
C4 -0.1189 -0.0416 0.0093
C5 -0.0439 -0.1098 -0.0783
C6 0.0474 0.0077 -0.1074
C7 0.1927 -0.0088 -0.0689
N8 0.2635 0.1177 -0.0872
C9 -0.0405 0.0870 -0.0048
H10 -0.3254 -0.0181 0.0592
H11 -0.2632 -0.1813 0.0821
H12 -0.0466 -0.2114 -0.1152
H13 0.0405 0.0469 -0.2089
H14 0.1974 -0.0480 0.0336
H15 0.2392 -0.0830 -0.1341
H16 0.3619 0.1066 -0.0665
H17 0.2282 0.1868 -0.0222
H18 0.0125 0.1185 0.0853
H19 -0.0954 0.1717 -0.0459